**Electron affinities of radicals, calculated (isolated molecules, 298.15 K, ±2 kJ/mol)**

| radical | anion | electron affinity (kJ/mol) |
| --- | --- | --- |
| [O]CCN(C=O)CC1CO1 | O=CN(CC[O-])CC1CO1 | 248.6 |
| [O]CN(C=O)CBr | O=CN(C[O-])CBr | 293.5 |